Bonds broken and formed, computed (gas phase, 298.15 K, bond dissociation enthalpies in kcal/mol, from a machine-learned potential, ±0.5 kcal/mol):

O=C(O)NC1CC1 + OO (hydrogen peroxide) → O (water) + O=C(O)N(O)C1CC1: ΔH -26.8 kcal/mol
  broken: H-N in O=C(O)NC1CC1 101.5, O-O in OO (hydrogen peroxide) 50.1
  formed: H-O in O (water) 118.6, N-O in O=C(O)N(O)C1CC1 59.8

O=C(O)NCCO + F (hydrogen fluoride) → O=C(O)F + NCCO (ethanolamine): ΔH 15.7 kcal/mol
  broken: C-N in O=C(O)NCCO 101.3, F-H in F (hydrogen fluoride) 136.3
  formed: C-F in O=C(O)F 121.6, N-H in NCCO (ethanolamine) 100.3